# Calculated conformers (gas phase, atoms numbered as in the SMILES, hydrogens last, machine-learned potential, ±0.4 kJ/mol)

## C=Cn1ncc(OC[C@@H](C)c2ccccc2)n1

conformer,shape,relative energy (kJ/mol)
1,C1-C2-N3-N4 -180°; C5-C6-O7-C8 -179°; C6-O7-C8-C9 79°; O7-C8-C9-C10 59°; C8-C9-C11-C12 99°,0.0
2,C1-C2-N3-N4 -179°; C5-C6-O7-C8 -179°; C6-O7-C8-C9 178°; O7-C8-C9-C10 175°; C8-C9-C11-C12 -63°,1.5
3,C1-C2-N3-N4 -180°; C5-C6-O7-C8 -179°; C6-O7-C8-C9 -179°; O7-C8-C9-C10 -58°; C8-C9-C11-C12 107°,3.0
4,C1-C2-N3-N4 0°; C5-C6-O7-C8 -178°; C6-O7-C8-C9 -179°; O7-C8-C9-C10 62°; C8-C9-C11-C12 -65°,3.0
5,C1-C2-N3-N4 0°; C5-C6-O7-C8 -180°; C6-O7-C8-C9 80°; O7-C8-C9-C10 58°; C8-C9-C11-C12 105°,3.1

## CP(C)[C@@H]1C(=O)OC[C@H]1C(F)(F)F

conformer,shape,relative energy (kJ/mol)
1,C1-P2-C4-C5 37°; C8-C9-C10-F11 178°,0.0
2,C1-P2-C4-C5 -169°; C8-C9-C10-F11 57°,1.6
3,C1-P2-C4-C5 174°; C8-C9-C10-F11 58°,10.4
4,C1-P2-C4-C5 101°; C8-C9-C10-F11 71°,22.7